Calculated electron affinities of radicals (gas phase, 298.15 K, from a machine-learned potential, ±0.6 kcal/mol)

radical: anion | electron affinity (kcal/mol)
COC(CB([O])O)=NCN: COC(CB([O-])O)=NCN | 79.1
COC(CB([O])O)=NCc1cccs1: COC(CB([O-])O)=NCc1cccs1 | 83.4
COC([CH]C(=O)O)=NCS: COC([CH-]C(=O)O)=NCS | 66.0
COC(CC([O])=O)=NCS: COC(CC(=O)[O-])=NCS | 92.5
COC(CC(=O)O)=NC[S]: COC(CC(=O)O)=NC[S-] | 56.0
COC([CH]C(=O)O)=NCc1ccc(C#N)cc1: COC([CH-]C(=O)O)=NCc1ccc(C#N)cc1 | 69.1
COC(CC([O])=O)=NCc1ccc(C#N)cc1: COC(CC(=O)[O-])=NCc1ccc(C#N)cc1 | 95.7
COC([CH]C(C)=O)=NCC(F)F: COC([CH-]C(C)=O)=NCC(F)F | 62.6
[CH2]C(=O)CC(=NCC(F)F)OC: [CH2-]C(=O)CC(=NCC(F)F)OC | 54.7
COC([CH]C(C)=O)=NCOC(C)=O: COC([CH-]C(C)=O)=NCOC(C)=O | 63.9
[CH2]C(=O)CC(=NCOC(C)=O)OC: [CH2-]C(=O)CC(=NCOC(C)=O)OC | 51.5
[CH2]C(=O)OCN=C(CC(C)=O)OC: [CH2-]C(=O)OCN=C(CC(C)=O)OC | 50.5
COC([CH]C(C)=O)=NCc1ccc(C#N)cc1: COC([CH-]C(C)=O)=NCc1ccc(C#N)cc1 | 68.6
[CH2]C(=O)CC(=NCc1ccc(C#N)cc1)OC: [CH2-]C(=O)CC(=NCc1ccc(C#N)cc1)OC | 60.4
COC(CC(C)C)=NC[CH]C(=O)O: COC(CC(C)C)=NC[CH-]C(=O)O | 47.9
COC(CC(C)C)=NCCC([O])=O: COC(CC(C)C)=NCCC(=O)[O-] | 83.1